# Tautomeric equilibria (calculated, isolated molecules, 298.15 K, ±0.016 eV)

{"tautomer_a": "COC(=S)CCCO", "tautomer_b": "COC(S)=CCCO", "delta_h_a_to_b_ev": 0.633, "delta_g_a_to_b_ev": 0.581}